Computed conformers (gas phase, atoms numbered as in the SMILES, hydrogens last, ±0.1 kcal/mol):

**OCc1c[nH]c2cc(O)ccc12**

conformer  shape                                                    energy above the lowest (kcal/mol)
1          H13-O1-C2-C3 -47°; O1-C2-C3-C4 119°; C7-C8-O9-H19 -180°  0.00
2          H13-O1-C2-C3 39°; O1-C2-C3-C4 100°; C7-C8-O9-H19 -180°   0.90
3          H13-O1-C2-C3 173°; O1-C2-C3-C4 118°; C7-C8-O9-H19 -179°  1.68
4          H13-O1-C2-C3 -179°; O1-C2-C3-C4 1°; C7-C8-O9-H19 0°      2.01

**OCc1c[nH]c2cc(S)ccc12**

conformer  shape                                                     energy above the lowest (kcal/mol)
1          H13-O1-C2-C3 47°; O1-C2-C3-C4 -120°; C7-C8-S9-H19 147°    0.00
2          H13-O1-C2-C3 -47°; O1-C2-C3-C4 120°; C7-C8-S9-H19 1°      0.21
3          H13-O1-C2-C3 43°; O1-C2-C3-C4 99°; C7-C8-S9-H19 -142°     0.86
4          H13-O1-C2-C3 178°; O1-C2-C3-C4 -3°; C7-C8-S9-H19 140°     1.47
5          H13-O1-C2-C3 -176°; O1-C2-C3-C4 -117°; C7-C8-S9-H19 141°  1.51